**Bond dissociation enthalpy by substituent, computed (isolated molecules, 298.15 K, from a machine-learned potential, ±2 kJ/mol)**

substituent: molecule; product; bond dissociation enthalpy (kJ/mol)
isopropyl: CC(C)c1ccc(-c2ccccc2)cc1; CC(C)c1c[c]c(-c2ccccc2)cc1 + [H]; 470.1
carboxy: O=C(O)c1ccc(-c2ccccc2)cc1; O=C(O)c1c[c]c(-c2ccccc2)cc1 + [H]; 472.2
ethynyl: C#Cc1ccc(-c2ccccc2)cc1; C#Cc1c[c]c(-c2ccccc2)cc1 + [H]; 471.6
acetoxy: CC(=O)Oc1ccc(-c2ccccc2)cc1; CC(=O)Oc1c[c]c(-c2ccccc2)cc1 + [H]; 471.7
azidocarbonyl: [N-]=[N+]=NC(=O)c1ccc(-c2ccccc2)cc1; [N-]=[N+]=NC(=O)c1c[c]c(-c2ccccc2)cc1 + [H]; 472.5

ethyl: C=CC(OC(=O)CCC)C1CCC1; C=CC(O[C]=O)C1CCC1 + [CH2]CC; 389.5
nitro: C=CC(OC(=O)C[N+](=O)[O-])C1CCC1; C=CC(O[C]=O)C1CCC1 + [CH2][N+](=O)[O-]; 369.9
cyanomethyl: C=CC(OC(=O)CCC#N)C1CCC1; C=CC(O[C]=O)C1CCC1 + [CH2]CC#N; 391.8
acetyl: C=CC(OC(=O)CC(C)=O)C1CCC1; C=CC(O[C]=O)C1CCC1 + [CH2]C(C)=O; 359.3
phenoxy: C=CC(OC(=O)COc1ccccc1)C1CCC1; C=CC(O[C]=O)C1CCC1 + [CH2]Oc1ccccc1; 370.3

methoxycarbonyl: COC(=O)N1CCC(SC)C1; COC(=O)N1CC[C](SC)C1 + [H]; 386.9
bromo: CSC1CCN(Br)C1; CS[C]1CCN(Br)C1 + [H]; 382.0
mercapto: CSC1CCN(S)C1; CS[C]1CCN(S)C1 + [H]; 382.6
acetamido: CSC1CCN(NC(C)=O)C1; CS[C]1CCN(NC(C)=O)C1 + [H]; 382.2
methyl: CSC1CCN(C)C1; CS[C]1CCN(C)C1 + [H]; 383.4